# Bond strengths, computed (gas phase, 298.15 K, some bonds left out, machine-learned potential, ±2 kJ/mol)

## CC(=O)COC(=O)OCN(C)C

| bond | radicals formed | bond dissociation enthalpy (kJ/mol) |
| --- | --- | --- |
| C-O | CC(=O)CO[C]=O + CN(C)C[O] | 433.8 |
| C-O | CC(=O)C[O] + CN(C)CO[C]=O | 415.7 |
| C-H | CC(=O)COC(=O)O[CH]N(C)C + [H] (hydrogen atom) | 408.1 |
| C-H | [CH2]C(=O)COC(=O)OCN(C)C + [H] (hydrogen atom) | 403.2 |
| C-H | [CH2]N(C)COC(=O)OCC(C)=O + [H] (hydrogen atom) | 395.0 |
| C-H | CC(=O)[CH]OC(=O)OCN(C)C + [H] (hydrogen atom) | 373.8 |
| C-O | CC(=O)COC([O])=O + [CH2]N(C)C | 365.3 |
| C-C | [CH3] (methyl radical) + CN(C)COC(=O)OC[C]=O | 357.4 |
| C-N | [CH2]OC(=O)OCC(C)=O + C[N]C | 354.4 |
| C-N | C[N]COC(=O)OCC(C)=O + [CH3] (methyl radical) | 346.7 |
| C-C | C[C]=O (acetyl radical) + [CH2]OC(=O)OCN(C)C | 340.7 |
| C-O | [CH2]C(C)=O + CN(C)COC([O])=O | 339.2 |

## CC(=O)COC(=O)OC[Si](C)(C)C

| bond | radicals formed | bond dissociation enthalpy (kJ/mol) |
| --- | --- | --- |
| C-H | [CH2][Si](C)(C)COC(=O)OCC(C)=O + [H] (hydrogen atom) | 425.4 |
| C-O | CC(=O)C[O] + C[Si](C)(C)CO[C]=O | 423.9 |
| C-H | [CH2]C(=O)COC(=O)OC[Si](C)(C)C + [H] (hydrogen atom) | 407.5 |
| C-O | CC(=O)CO[C]=O + C[Si](C)(C)C[O] | 398.2 |
| C-H | CC(=O)COC(=O)O[CH][Si](C)(C)C + [H] (hydrogen atom) | 397.0 |
| C-Si | CC(=O)COC(=O)OC[Si](C)C + [CH3] (methyl radical) | 392.7 |
| C-H | CC(=O)[CH]OC(=O)OC[Si](C)(C)C + [H] (hydrogen atom) | 377.5 |
| C-Si | [CH2]OC(=O)OCC(C)=O + C[Si](C)C | 370.5 |
| C-O | CC(=O)COC([O])=O + [CH2][Si](C)(C)C | 359.5 |
| C-C | [CH3] (methyl radical) + C[Si](C)(C)COC(=O)OC[C]=O | 359.1 |
| C-C | C[C]=O (acetyl radical) + [CH2]OC(=O)OC[Si](C)(C)C | 344.7 |
| C-O | [CH2]C(C)=O + C[Si](C)(C)COC([O])=O | 343.2 |

## CC(=O)COC(=O)OCc1cccs1

| bond | radicals formed | bond dissociation enthalpy (kJ/mol) |
| --- | --- | --- |
| C-H | CC(=O)COC(=O)OCc1cc[c]s1 + [H] (hydrogen atom) | 492.0 |
| C-H | CC(=O)COC(=O)OCc1[c]ccs1 + [H] (hydrogen atom) | 487.2 |
| C-H | CC(=O)COC(=O)OCc1c[c]cs1 + [H] (hydrogen atom) | 483.4 |
| C-C | [CH2]OC(=O)OCC(C)=O + [c]1cccs1 | 449.8 |
| C-O | CC(=O)CO[C]=O + [O]Cc1cccs1 | 437.6 |
| C-O | CC(=O)C[O] + O=[C]OCc1cccs1 | 422.2 |
| C-H | [CH2]C(=O)COC(=O)OCc1cccs1 + [H] (hydrogen atom) | 400.5 |
| C-H | CC(=O)[CH]OC(=O)OCc1cccs1 + [H] (hydrogen atom) | 374.9 |
| C-H | CC(=O)COC(=O)O[CH]c1cccs1 + [H] (hydrogen atom) | 360.5 |
| C-C | [CH3] (methyl radical) + O=[C]COC(=O)OCc1cccs1 | 357.9 |
| C-O | [CH2]C(C)=O + [O]C(=O)OCc1cccs1 | 344.5 |
| C-C | C[C]=O (acetyl radical) + [CH2]OC(=O)OCc1cccs1 | 342.4 |
| C-O | CC(=O)COC([O])=O + [CH2]c1cccs1 | 314.8 |

## CC(=O)NCOC(=O)OCS(C)=O

| bond | radicals formed | bond dissociation enthalpy (kJ/mol) |
| --- | --- | --- |
| N-H | CC(=O)[N]COC(=O)OCS(C)=O + [H] (hydrogen atom) | 471.0 |
| C-O | CC(=O)NC[O] + CS(=O)CO[C]=O | 435.4 |
| C-H | [CH2]S(=O)COC(=O)OCNC(C)=O + [H] (hydrogen atom) | 425.6 |
| C-N | CC([NH])=O + [CH2]OC(=O)OCS(C)=O | 420.1 |
| C-H | CC(=O)N[CH]OC(=O)OCS(C)=O + [H] (hydrogen atom) | 417.5 |
| C-H | [CH2]C(=O)NCOC(=O)OCS(C)=O + [H] (hydrogen atom) | 415.2 |
| C-N | C[C]=O (acetyl radical) + CS(=O)COC(=O)OC[NH] | 415.2 |
| C-H | CC(=O)NCOC(=O)O[CH]S(C)=O + [H] (hydrogen atom) | 406.8 |
| C-C | [CH3] (methyl radical) + CS(=O)COC(=O)OCN[C]=O | 375.3 |
| C-O | [CH2]NC(C)=O + CS(=O)COC([O])=O | 372.5 |
| C-O | CC(=O)NCOC([O])=O + [CH2]S(C)=O | 363.6 |
| C-S | CC(=O)NCOC(=O)OC[S]=O + [CH3] (methyl radical) | 235.6 |
| C-S | [CH2]OC(=O)OCNC(C)=O + C[S]=O | 211.8 |

## CC(=O)OCOC(=O)OCC(C)(C)C

| bond | radicals formed | bond dissociation enthalpy (kJ/mol) |
| --- | --- | --- |
| C-H | [CH2]C(C)(C)COC(=O)OCOC(C)=O + [H] (hydrogen atom) | 429.4 |
| C-O | CC(=O)OCO[C]=O + CC(C)(C)C[O] | 428.2 |
| C-H | CC(=O)O[CH]OC(=O)OCC(C)(C)C + [H] (hydrogen atom) | 423.4 |
| C-H | CC(=O)OCOC(=O)O[CH]C(C)(C)C + [H] (hydrogen atom) | 416.1 |
| C-H | [CH2]C(=O)OCOC(=O)OCC(C)(C)C + [H] (hydrogen atom) | 413.3 |
| C-O | CC(=O)OC[O] + CC(C)(C)CO[C]=O | 413.1 |
| C-O | C[C]=O (acetyl radical) + CC(C)(C)COC(=O)OC[O] | 402.9 |
| C-C | [CH3] (methyl radical) + CC(C)(C)COC(=O)OCO[C]=O | 396.8 |
| C-O | CC(=O)OCOC([O])=O + [CH2]C(C)(C)C | 385.6 |
| C-O | [CH2]OC(C)=O + CC(C)(C)COC([O])=O | 377.4 |
| C-O | CC([O])=O + [CH2]OC(=O)OCC(C)(C)C | 377.2 |
| C-C | [CH2]OC(=O)OCOC(C)=O + C[C](C)C (tert-butyl radical) | 370.8 |
| C-C | C[C](C)COC(=O)OCOC(C)=O + [CH3] (methyl radical) | 367.6 |

## CC(=O)OCOC(=O)OCCC(=O)O

| bond | radicals formed | bond dissociation enthalpy (kJ/mol) |
| --- | --- | --- |
| O-H | CC(=O)OCOC(=O)OCCC([O])=O + [H] (hydrogen atom) | 464.2 |
| C-O | CC(=O)OCOC(=O)OCC[C]=O + [OH] (hydroxyl radical) | 459.7 |
| C-O | CC(=O)OCO[C]=O + [O]CCC(=O)O | 429.5 |
| C-H | CC(=O)O[CH]OC(=O)OCCC(=O)O + [H] (hydrogen atom) | 423.9 |
| C-O | CC(=O)OC[O] + O=[C]OCCC(=O)O | 415.1 |
| C-H | [CH2]C(=O)OCOC(=O)OCCC(=O)O + [H] (hydrogen atom) | 412.5 |
| C-H | CC(=O)OCOC(=O)O[CH]CC(=O)O + [H] (hydrogen atom) | 412.1 |
| C-H | CC(=O)OCOC(=O)OC[CH]C(=O)O + [H] (hydrogen atom) | 403.1 |
| C-O | C[C]=O (acetyl radical) + [O]COC(=O)OCCC(=O)O | 402.6 |
| C-C | [CH3] (methyl radical) + O=[C]OCOC(=O)OCCC(=O)O | 396.3 |
| C-C | [CH2]COC(=O)OCOC(C)=O + O=[C]O | 390.3 |
| C-O | [CH2]OC(C)=O + [O]C(=O)OCCC(=O)O | 379.6 |
| C-O | CC([O])=O + [CH2]OC(=O)OCCC(=O)O | 377.4 |
| C-O | CC(=O)OCOC([O])=O + [CH2]CC(=O)O | 376.7 |
| C-C | [CH2]OC(=O)OCOC(C)=O + [CH2]C(=O)O | 360.9 |

## CC(=O)OCOC(=O)OC[Si](C)(C)C

| bond | radicals formed | bond dissociation enthalpy (kJ/mol) |
| --- | --- | --- |
| C-H | [CH2][Si](C)(C)COC(=O)OCOC(C)=O + [H] (hydrogen atom) | 424.8 |
| C-H | CC(=O)O[CH]OC(=O)OC[Si](C)(C)C + [H] (hydrogen atom) | 423.2 |
| C-H | [CH2]C(=O)OCOC(=O)OC[Si](C)(C)C + [H] (hydrogen atom) | 412.5 |
| C-O | CC(=O)OC[O] + C[Si](C)(C)CO[C]=O | 411.7 |
| C-O | C[C]=O (acetyl radical) + C[Si](C)(C)COC(=O)OC[O] | 402.7 |
| C-C | [CH3] (methyl radical) + C[Si](C)(C)COC(=O)OCO[C]=O | 394.9 |
| C-H | CC(=O)OCOC(=O)O[CH][Si](C)(C)C + [H] (hydrogen atom) | 394.2 |
| C-Si | CC(=O)OCOC(=O)OC[Si](C)C + [CH3] (methyl radical) | 392.6 |
| C-O | CC(=O)OCO[C]=O + C[Si](C)(C)C[O] | 391.7 |
| C-O | CC([O])=O + [CH2]OC(=O)OC[Si](C)(C)C | 377.0 |
| C-O | [CH2]OC(C)=O + C[Si](C)(C)COC([O])=O | 375.4 |
| C-Si | [CH2]OC(=O)OCOC(C)=O + C[Si](C)C | 368.2 |
| C-O | CC(=O)OCOC([O])=O + [CH2][Si](C)(C)C | 355.5 |

## CC(C)(C)COC(=O)OCCF

| bond | radicals formed | bond dissociation enthalpy (kJ/mol) |
| --- | --- | --- |
| C-F | [CH2]COC(=O)OCC(C)(C)C + [F] (fluorine atom) | 472.3 |
| C-H | [CH2]C(C)(C)COC(=O)OCCF + [H] (hydrogen atom) | 429.4 |
| C-O | CC(C)(C)C[O] + O=[C]OCCF | 429.4 |
| C-O | CC(C)(C)CO[C]=O + [O]CCF | 429.2 |
| C-H | CC(C)(C)COC(=O)OC[CH]F + [H] (hydrogen atom) | 417.2 |
| C-H | CC(C)(C)[CH]OC(=O)OCCF + [H] (hydrogen atom) | 415.7 |
| C-H | CC(C)(C)COC(=O)O[CH]CF + [H] (hydrogen atom) | 410.0 |
| C-O | [CH2]C(C)(C)C + [O]C(=O)OCCF | 385.6 |
| C-C | [CH2]OC(=O)OCC(C)(C)C + [CH2]F | 381.1 |
| C-O | CC(C)(C)COC([O])=O + [CH2]CF | 372.9 |
| C-C | C[C](C)C (tert-butyl radical) + [CH2]OC(=O)OCCF | 370.1 |
| C-C | [CH3] (methyl radical) + C[C](C)COC(=O)OCCF | 367.5 |